Computed bonds broken and formed (gas phase, 298.15 K, bond dissociation enthalpies in kJ/mol, from a machine-learned potential, ±2 kJ/mol)

C#CCCCCC(=C)C + CCl → C=C(C)C + C#CCCCCCl
Broken: C-C in C#CCCCCC(=C)C 412.2, C-Cl in CCl 349.7
Formed: C-C in C=C(C)C 415.3, C-Cl in C#CCCCCCl 357.3
ΔH = 761.9 - 772.6 = -10.7 kJ/mol

NCC#CCC=O + N → NC=O + CC#CCN
Broken: C-C in NCC#CCC=O 296.4, N-H in N 448.6
Formed: C-N in NC=O 416.0, C-H in CC#CCN 380.2
ΔH = 745.0 - 796.2 = -51.2 kJ/mol